Computed reaction energies (gas phase, 298.15 K, from a machine-learned potential, ±0.7 kcal/mol):

reaction                                                                                          type                                        reaction enthalpy (kcal/mol)  Gibbs energy of reaction (kcal/mol)  log10 K
CCC1CCCC(O)N1 + chlorine, ClCl = CCC1CC(Cl)CC(O)N1 + hydrogen chloride, Cl                        chlorination of a saturated carbon          -31.4                         -30.9                                22.7
CCC1CCCC(O)N1 = CCC1CCC=CN1 + water, O                                                            loss of water                               10.9                          -0.7                                 0.5
CCC1CCCC(O)N1 + methane, C = ethane, CC + CC1CCCC(O)N1                                            exchange of groups with methane             2.3                           1.5                                  -1.1
CCC1CCCC(O)N1 = CCC1CCCC(=O)N1 + hydrogen, [H][H]                                                 loss of hydrogen from the alcohol           2.1                           -7.2                                 5.3
CCC1CCCC(S)N1 + chlorine, ClCl = SC1CCCC(CCCl)N1 + hydrogen chloride, Cl                          chlorination of a saturated carbon          -27.3                         -27.0                                19.8
CCC1CCCC(S)N1 + methane, C = ethane, CC + CC1CCCC(S)N1                                            exchange of groups with methane             2.3                           1.6                                  -1.1
CCC1CCCC(S)N1 + chlorine, ClCl = CCC1CCC(Cl)C(S)N1 + hydrogen chloride, Cl                        chlorination of a saturated carbon          -30.3                         -29.7                                21.8
CCC1CCCC([N+](=O)[O-])N1 + chlorine, ClCl = CCC1CC(Cl)CC([N+](=O)[O-])N1 + hydrogen chloride, Cl  chlorination of a saturated carbon          -31.4                         -30.4                                22.3
CCC1CCCC([N+](=O)[O-])N1 + 3 hydrogen, [H][H] = CCC1CCCC(N)N1 + 2 water, O                        reduction of the nitro group with hydrogen  -105.5                        -102.2                               74.9
CCC1CCCC([N+](=O)[O-])N1 + methane, C = ethane, CC + CC1CCCC([N+](=O)[O-])N1                      exchange of groups with methane             -1.1                          -1.8                                 1.4
CCC1CCCC([N+](=O)[O-])N1 + chlorine, ClCl = CCC1(Cl)CCCC([N+](=O)[O-])N1 + hydrogen chloride, Cl  chlorination of a saturated carbon          -37.0                         -36.0                                26.4
CN(C)C1CCCC(Br)N1 + ammonia, N = CN(C)C1CCCC(N)N1 + hydrogen bromide, Br                          exchange of bromine for amino               7.6                           8.3                                  -6.1
CN(C)C1CCCC(Br)N1 + chlorine, ClCl = CN(C)C1CCC(Cl)C(Br)N1 + hydrogen chloride, Cl                chlorination of a saturated carbon          -30.1                         -29.4                                21.6
CN(C)C1CCCC(Br)N1 = CN(C)C1CCC=CN1 + hydrogen bromide, Br                                         loss of hydrogen bromide                    19.0                          8.0                                  -5.8
CN(C)C1CCCC(Br)N1 + hydrogen chloride, Cl = CN(C)C1CCCC(Cl)N1 + hydrogen bromide, Br              exchange of bromine for chlorine            2.7                           2.7                                  -2.0
CN(C)C1CCCC(C#N)N1 + chlorine, ClCl = CN(C)C1NC(C#N)CCC1Cl + hydrogen chloride, Cl                chlorination of a saturated carbon          -30.1                         -29.5                                21.6
CN(C)C1CCCC(C#N)N1 + chlorine, ClCl = CN(C)C1CCCC(Cl)(C#N)N1 + hydrogen chloride, Cl              chlorination of a saturated carbon          -30.4                         -29.8                                21.8
CN(C)C1CCCC(C#N)N1 + water, O = CN(C)C1CCCC(C(N)=O)N1                                             addition of water to the C≡N bond           -19.5                         -8.2                                 6.0
CN(C)C1CCCC(C#N)N1 + methane, C = hydrogen cyanide, C#N + CC1CCCC(N(C)C)N1                        exchange of groups with methane             7.6                           7.3                                  -5.3
CN(C)C1CCCC(C(=O)O)N1 + methylamine, CN = CNC(=O)C1CCCC(N(C)C)N1 + water, O                       condensation of the acid with methylamine   -9.4                          -9.0                                 6.6
CN(C)C1CCCC(C(=O)O)N1 + methane, C = CC1CCCC(N(C)C)N1 + formic acid, O=CO                         exchange of groups with methane             7.1                           5.0                                  -3.6
CN(C)C1CCCC(C(=O)O)N1 = CN(C)C1CCCCN1 + carbon dioxide, O=C=O                                     loss of carbon dioxide                      -4.8                          -15.7                                11.5
CN(C)C1CCCC(C(=O)O)N1 + methanol, CO = COC(=O)C1CCCC(N(C)C)N1 + water, O                          esterification with methanol                -5.1                          -3.9                                 2.8